**Calculated electron affinities of radicals (gas phase, 298.15 K, ±0.02 eV)**

radical,anion,electron affinity (eV)
[NH]Cc1cccc(CCc2ccccc2)c1,[NH-]Cc1cccc(CCc2ccccc2)c1,1.011
CSC(C)=N[O],CSC(C)=N[O-],1.767
N#CC1=Nc2ccc(Cl)cc2[N]1,N#Cc1nc2ccc(Cl)cc2[n-]1,4.065